Geometry, computed (isolated molecules, Å, at the energy minimum)

18
C5H12O
H -0.021 2.364 -0.566
H 0.261 -0.590 2.006
O 1.333 0.151 -1.032
H 1.255 0.768 1.455
C 0.965 -0.258 1.244
C 0.071 -1.828 -0.478
H -1.695 -0.008 0.407
H -0.649 -2.262 0.217
H 0.993 -2.405 -0.433
H -0.343 -1.912 -1.485
H -0.563 2.099 1.089
C 0.345 -0.371 -0.136
H -1.327 0.305 -1.274
H -1.739 2.444 -0.170
H 1.013 0.023 -1.928
C -0.807 1.922 0.043
H 1.857 -0.880 1.297
C -0.949 0.437 -0.256
SMILES: CCC(C)(C)O